Geometry, calculated (isolated molecules, Å, at the energy minimum)

23
C9H11FO2
C -0.19 3.53 2.36
H -0.17 -4.54 -4.33
O -0.18 -2.98 -3.05
H 1.19 -4.53 -3.17
C 0.42 2.98 3.60
H -0.42 -4.99 -2.62
H 0.31 0.86 1.77
H -0.47 4.57 2.41
F -0.37 3.33 4.69
C 0.13 -4.35 -3.30
C -0.23 -1.13 -1.65
H -0.85 3.39 0.39
C -0.41 2.85 1.22
O 0.61 -3.27 -0.97
C -0.02 -0.52 -0.47
H 1.41 3.41 3.77
H 0.41 -1.11 0.34
C -0.32 0.87 -0.22
H 0.51 1.90 3.59
C 0.12 -2.56 -1.81
H -0.65 -0.62 -2.50
H -0.73 1.45 -1.04
C -0.10 1.46 0.97

Structure: COC(=O)/C=C/C=C/C=C\CF